**Tautomeric equilibria (calculated, isolated molecules, 298.15 K, machine-learned potential, ±0.03 eV)**

tautomer A	tautomer B	ΔH (A to B) (eV)	ΔG (A to B) (eV)
CC(CC=O)c1ccc([N+](=O)[O-])cc1	CC(C=CO)c1ccc([N+](=O)[O-])cc1	0.383	0.384
C#CCN(C)C(=O)CP(C)C	C#CCN(C)C(O)=CP(C)C	0.752	0.787
COC(=O)CC(=O)Nc1ccccc1	COC(=O)CC(O)=Nc1ccccc1	0.545	0.551
COC(=O)CC(=O)Nc1ccccc1	COC(O)=CC(O)=Nc1ccccc1	1.024	1.064
COC(=O)CC(=O)Nc1ccccc1	COC(O)=CC(=O)Nc1ccccc1	0.521	0.548
COC(=O)CC(=O)Nc1ccccc1	COC(=O)C=C(O)Nc1ccccc1	0.370	0.396